Calculated conformers (isolated molecules, atoms numbered as in the SMILES, hydrogens last, from a machine-learned potential, ±0.1 kcal/mol)

COc1ccc2ncnc(Sc3cnc(O)nc3C(C)=O)c2c1:

conformer: shape | relative energy (kcal/mol)
1: C1-O2-C3-C4 -179°; N9-C10-S11-C12 -4°; C10-S11-C12-C13 -122°; N14-C15-O16-H31 0°; N17-C18-C19-C20 38° | 0.00
2: C1-O2-C3-C4 179°; N9-C10-S11-C12 -8°; C10-S11-C12-C13 108°; N14-C15-O16-H31 0°; N17-C18-C19-C20 18° | 1.26

C#CCC[C@@H](O)CN:

1: C2-C3-C4-C5 179°; C3-C4-C5-O6 59°; C4-C5-O6-H15 161°; C4-C5-C7-N8 -174°; C5-C7-N8-H18 -79°; hydrogen bond O6-H···N8 2.17 Å | 0.00
2: C2-C3-C4-C5 68°; C3-C4-C5-O6 61°; C4-C5-O6-H15 85°; C4-C5-C7-N8 -69°; C5-C7-N8-H18 -158°; hydrogen bond O6-H···N8 2.18 Å | 0.70
3: C2-C3-C4-C5 -83°; C3-C4-C5-O6 -62°; C4-C5-O6-H15 164°; C4-C5-C7-N8 -177°; C5-C7-N8-H18 164°; hydrogen bond O6-H···N8 2.16 Å | 0.98
4: C2-C3-C4-C5 -175°; C3-C4-C5-O6 174°; C4-C5-O6-H15 161°; C4-C5-C7-N8 -172°; C5-C7-N8-H18 -79°; hydrogen bond O6-H···N8 2.14 Å | 1.59
5: C2-C3-C4-C5 79°; C3-C4-C5-O6 169°; C4-C5-O6-H15 161°; C4-C5-C7-N8 -172°; C5-C7-N8-H18 -79°; hydrogen bond O6-H···N8 2.12 Å | 1.69

C#Cc1ccc(C(=O)N(c2ccccc2[N+](=O)[O-])C(C)(C)C)cc1:

1: C5-C6-C7-O8 129°; C6-C7-N9-C10 -19°; C7-N9-C10-C11 -63°; C14-C15-N16-O17 142°; C7-N9-C19-C20 -61° | 0.00
2: C5-C6-C7-O8 -66°; C6-C7-N9-C10 4°; C7-N9-C10-C11 103°; C14-C15-N16-O17 -34°; C7-N9-C19-C20 55° | 0.90
3: C5-C6-C7-O8 120°; C6-C7-N9-C10 -22°; C7-N9-C10-C11 108°; C14-C15-N16-O17 40°; C7-N9-C19-C20 64° | 1.02

CN(CP(C)C)c1cc(SC(C)(C)CCl)sc1N(C)[C@@H]1CO1:

1: C1-N2-C3-P4 163°; N2-C3-P4-C5 -75°; C1-N2-C7-C8 117°; C8-C9-S10-C11 90°; C9-S10-C11-C12 176° | 0.00
2: C1-N2-C3-P4 71°; N2-C3-P4-C5 -180°; C1-N2-C7-C8 12°; C8-C9-S10-C11 87°; C9-S10-C11-C12 174° | 0.67
3: C1-N2-C3-P4 65°; N2-C3-P4-C5 -100°; C1-N2-C7-C8 -6°; C8-C9-S10-C11 98°; C9-S10-C11-C12 69° | 3.19
4: C1-N2-C3-P4 91°; N2-C3-P4-C5 -80°; C1-N2-C7-C8 171°; C8-C9-S10-C11 -89°; C9-S10-C11-C12 53° | 3.90
5: C1-N2-C3-P4 108°; N2-C3-P4-C5 56°; C1-N2-C7-C8 71°; C8-C9-S10-C11 88°; C9-S10-C11-C12 -65° | 4.49

CS(=O)(=O)[C@@H]1[C@@H]2[C@H](c3ccc([N+](=O)[O-])cc3)[C@@H]21:

1: C1-S2-C5-C6 100°; C6-C7-C8-C9 32°; C10-C11-N12-O13 0° | 0.00
2: C1-S2-C5-C6 -30°; C6-C7-C8-C9 63°; C10-C11-N12-O13 -2° | 0.04
3: C1-S2-C5-C6 -156°; C6-C7-C8-C9 39°; C10-C11-N12-O13 -179° | 0.10
4: C1-S2-C5-C6 -140°; C6-C7-C8-C9 -130°; C10-C11-N12-O13 -180° | 0.35

CCCNC(=O)NCCl:

1: C1-C2-C3-N4 61°; C2-C3-N4-C5 75°; C3-N4-C5-O6 7°; N4-C5-N7-C8 1°; C5-N7-C8-Cl9 72° | 0.00
2: C1-C2-C3-N4 -62°; C2-C3-N4-C5 98°; C3-N4-C5-O6 7°; N4-C5-N7-C8 1°; C5-N7-C8-Cl9 72° | 0.41
3: C1-C2-C3-N4 -179°; C2-C3-N4-C5 83°; C3-N4-C5-O6 -4°; N4-C5-N7-C8 1°; C5-N7-C8-Cl9 -73° | 0.63
4: C1-C2-C3-N4 178°; C2-C3-N4-C5 -72°; C3-N4-C5-O6 166°; N4-C5-N7-C8 165°; C5-N7-C8-Cl9 -84° | 1.63